Geometry and vibrations, calculated (gas phase, Å, at the energy minimum)

C=C[C@@H](OC/C=C\C=O)Oc1ccccc1, C13H14O3:

Frequencies (harmonic, cm-1): 16, 22, 44, 57, 65, 108, 132, 135, 192, 223, 238, 249, 315, 345, 396, 419, 433, 464, 512, 522, 586, 624, 635, 666, 703, 753, 766, 818, 836, 854, 906, 954, 963, 968, 975, 980, 997, 1010, 1014, 1022, 1025, 1035, 1045, 1050, 1073, 1103, 1128, 1164, 1171, 1197, 1225, 1252, 1269, 1316, 1326, 1358, 1364, 1393, 1398, 1424, 1449, 1452, 1481, 1492, 1533, 1638, 1652, 1663, 1700, 1745, 2953, 3036, 3045, 3077, 3160, 3171, 3175, 3184, 3191, 3192, 3204, 3212, 3228, 3258
Zero-point energy: 635 kJ/mol
Entropy at 298.15 K (vibrations below 60 cm^-1 counted as 60): 527.9 J/(mol K)
Rotational constants (GHz): 0.708, 0.310, 0.262

30
C=C[C@@H](OC/C=C\C=O)Oc1ccccc1 C13H14O3
C -1.6024 -0.7415 0.3414
C -3.1006 -1.1645 2.1760
H -3.0331 0.6743 1.0521
O 2.5439 3.1035 0.5512
O 0.9788 -0.4562 -1.0838
C -2.6251 -0.3169 1.1880
H -3.8955 -0.8284 2.8267
C 1.5695 0.7095 -0.5136
H -1.1053 -3.8335 1.6017
C -1.1558 1.7897 -2.7975
C -1.0446 -2.0075 0.4921
H 4.2899 3.0167 1.5404
C -0.3122 -0.2498 -1.5957
H -1.8997 1.9739 -2.0374
C -2.5630 -2.4405 2.3285
H 3.0901 -0.7772 -0.0349
C 2.8636 0.2752 0.0855
H -1.1040 2.4676 -3.6365
C -1.5397 -2.8504 1.4861
H -0.2233 -2.3289 -0.1282
H 0.4242 0.5765 -3.4712
C -0.3214 0.7588 -2.7068
H -0.6115 -1.2306 -1.9741
H 4.6427 0.6339 1.1418
O -1.2163 0.1702 -0.6065
C 3.7320 1.0587 0.7419
H -2.9343 -3.1014 3.0977
H 1.7275 1.4808 -1.2714
H 0.9149 1.1446 0.2442
C 3.5108 2.4934 0.9621

C=C[C@@H](OC/C=C\C=O)SC, C8H12O2S:

Frequencies (harmonic, cm-1): 19, 37, 50, 74, 117, 126, 154, 179, 199, 248, 276, 288, 371, 411, 432, 482, 525, 620, 632, 727, 776, 786, 927, 944, 974, 976, 984, 1001, 1012, 1014, 1016, 1031, 1108, 1154, 1189, 1246, 1279, 1298, 1314, 1339, 1353, 1369, 1409, 1450, 1464, 1477, 1496, 1507, 1679, 1694, 1739, 2983, 3033, 3052, 3068, 3116, 3145, 3148, 3152, 3156, 3176, 3184, 3243
Zero-point energy: 487 kJ/mol
Entropy at 298.15 K (vibrations below 60 cm^-1 counted as 60): 481.7 J/(mol K)
Rotational constants (GHz): 1.294, 0.547, 0.495

23
C=C[C@@H](OC/C=C\C=O)SC C8H12O2S
H -1.9371 1.8204 -0.5084
H 1.4958 1.8675 -1.6732
C -2.3508 -1.9940 -1.0624
O -2.7996 -3.0948 -1.3045
C -1.4247 0.8705 -0.3661
S 1.3195 -0.4782 -1.1729
H 3.0342 0.2467 2.9919
C -2.2708 -0.0314 0.4812
H -3.3090 -1.8225 0.8664
H -2.5539 0.3860 1.4412
C -2.6840 -1.2700 0.1762
H 1.8159 -1.0874 2.6044
H 2.3946 0.8404 -2.8038
H 2.1985 1.5683 1.1094
C 0.6934 0.1262 0.4325
C 2.2332 -0.1179 2.3663
C 2.1569 1.0084 -1.7567
O -0.2111 1.2036 0.2983
H 3.0767 1.1842 -1.2055
H -1.2078 0.4437 -1.3446
H -1.6555 -1.5101 -1.7642
C 1.7843 0.5938 1.3359
H 0.2011 -0.7534 0.8584

C=C[C@@H](OC/C=C/C=O)c1ccc(F)cc1, C13H13FO2:

Frequencies (harmonic, cm-1): 20, 27, 41, 65, 95, 104, 150, 166, 185, 205, 232, 291, 297, 343, 374, 414, 423, 448, 515, 534, 564, 569, 640, 642, 696, 740, 772, 815, 833, 852, 874, 935, 952, 956, 969, 982, 1004, 1011, 1018, 1022, 1034, 1060, 1109, 1132, 1145, 1172, 1177, 1227, 1247, 1265, 1287, 1305, 1314, 1320, 1322, 1357, 1378, 1408, 1420, 1447, 1452, 1487, 1550, 1646, 1658, 1692, 1694, 1753, 2917, 2992, 3005, 3070, 3136, 3158, 3172, 3176, 3190, 3193, 3216, 3218, 3257
Zero-point energy: 601 kJ/mol
Entropy at 298.15 K (vibrations below 60 cm^-1 counted as 60): 523.5 J/(mol K)
Rotational constants (GHz): 1.039, 0.234, 0.215

29
C=C[C@@H](OC/C=C/C=O)c1ccc(F)cc1 C13H13FO2
C 1.9398 3.2835 -1.2079
H -2.0055 0.3689 -1.9610
C -2.0571 -2.5513 3.1873
H 0.7338 4.3340 0.2056
H 3.0337 2.0652 -2.5812
C 0.8933 -1.2440 1.0919
H -1.5540 -2.4286 4.1646
H -0.7425 -2.4248 -1.9977
H 1.2833 -0.2419 1.3053
C 1.4122 0.9984 -1.6304
F 2.7102 4.3562 -1.4496
C -0.5002 -0.1458 -0.4615
C -1.2563 -2.1585 2.0233
H 1.7526 -1.9162 1.0576
C 0.9071 3.3953 -0.2984
H -1.1491 0.0716 0.3965
C -1.3785 -1.6069 -2.3009
O -3.1877 -2.9793 3.1226
H -1.6975 -2.2734 1.0417
C 0.3631 1.0729 -0.7137
H -2.0276 -1.7502 -3.1520
H -0.6872 2.3347 0.6643
C -0.0219 -1.6750 2.1943
C 2.2133 2.1028 -1.8801
O 0.2934 -1.2891 -0.1808
C 0.1211 2.2717 -0.0530
H 0.3754 -1.5868 3.2019
H 1.6003 0.0646 -2.1422
C -1.3675 -0.4484 -1.6466

C=C[C@@H](OC/C=C\C=O)c1ccc(F)cc1, C13H13FO2:

Frequencies (harmonic, cm-1): 16, 33, 39, 62, 86, 106, 154, 158, 181, 221, 250, 287, 356, 367, 384, 421, 425, 428, 437, 507, 546, 589, 636, 642, 666, 741, 774, 806, 835, 852, 863, 946, 946, 958, 977, 982, 1000, 1008, 1010, 1017, 1033, 1034, 1106, 1120, 1152, 1175, 1183, 1231, 1245, 1266, 1289, 1305, 1313, 1321, 1340, 1365, 1372, 1413, 1448, 1450, 1466, 1504, 1550, 1644, 1657, 1679, 1696, 1739, 2981, 3015, 3060, 3106, 3146, 3153, 3166, 3176, 3183, 3187, 3215, 3218, 3241
Zero-point energy: 602 kJ/mol
Entropy at 298.15 K (vibrations below 60 cm^-1 counted as 60): 522.3 J/(mol K)
Rotational constants (GHz): 0.552, 0.441, 0.296

29
C=C[C@@H](OC/C=C\C=O)c1ccc(F)cc1 C13H13FO2
H 2.7360 1.7076 2.3124
H -3.9035 0.0063 -0.8136
C 1.9479 1.8609 0.3660
C 1.8089 -2.3354 -2.2051
H 2.5111 -2.4710 -1.3930
C -0.5772 -0.5704 -0.3446
C 1.8452 1.7595 1.6991
H 1.8687 -3.0239 -3.0348
F -4.2062 -1.0646 1.5081
O 0.9102 0.9032 -1.5884
H -0.3569 1.7397 1.8809
H -0.1511 1.9398 -0.1414
C -1.7525 -0.1511 -0.9695
C 0.5820 1.6871 2.4513
C 0.8259 1.9434 -0.6251
C 0.7579 -0.4041 -1.0364
C -0.6512 -1.1541 0.9161
H 1.5518 -0.5966 -0.3066
C -1.8758 -1.3302 1.5538
H 2.9382 1.8683 -0.0765
H 0.9169 2.8654 -1.1981
H 0.2043 -1.2285 -2.9949
C -2.9834 -0.3141 -0.3481
C 0.9040 -1.3606 -2.1779
H -1.9479 -1.7749 2.5348
C -3.0184 -0.9056 0.9040
H 0.2566 -1.4721 1.4126
H -1.6988 0.3187 -1.9425
O 0.5572 1.5574 3.6574

C=C[C@@H](OC/C=C/CC#N)C(=C)C, C11H15NO:

Frequencies (harmonic, cm-1): 21, 34, 58, 80, 87, 107, 126, 169, 193, 207, 218, 243, 276, 327, 358, 359, 398, 475, 536, 560, 613, 668, 729, 732, 740, 849, 865, 925, 945, 960, 964, 967, 996, 1013, 1025, 1032, 1037, 1050, 1064, 1076, 1154, 1180, 1241, 1274, 1288, 1300, 1317, 1321, 1337, 1356, 1366, 1413, 1431, 1449, 1456, 1475, 1482, 1499, 1515, 1692, 1704, 1736, 2302, 2974, 2980, 3010, 3037, 3050, 3086, 3099, 3133, 3140, 3157, 3160, 3170, 3192, 3228, 3255
Zero-point energy: 616 kJ/mol
Entropy at 298.15 K (vibrations below 60 cm^-1 counted as 60): 513.4 J/(mol K)
Rotational constants (GHz): 1.469, 0.343, 0.309

28
C=C[C@@H](OC/C=C/CC#N)C(=C)C C11H15NO
H -0.3479 -2.2640 3.7000
C -0.8987 -0.8820 2.1590
H 2.0979 -1.0257 -1.7764
H -0.7872 1.4779 -1.8556
H 0.9155 2.8715 -2.5132
N -1.1597 0.1988 5.4643
H -0.8706 -1.5561 1.3136
C -0.7309 0.4220 1.9638
C -1.1503 -0.5746 4.6055
H 2.0820 -0.2974 -0.1840
C 1.6470 2.1391 -2.1975
H -0.2962 -0.1541 -3.7095
H -0.7552 1.1094 2.8025
C 2.2422 -0.0860 -1.2420
H -1.2365 -2.3494 -3.2423
C -0.5208 -0.4547 -2.6928
C 1.2734 0.9508 -1.7206
H 2.6909 2.4052 -2.2909
C -1.1287 -1.5288 3.4984
H 0.4885 1.5431 0.6345
C -1.0314 -1.6567 -2.4396
O -0.5385 0.0620 -0.3800
C -0.1932 0.5761 -1.6523
C -0.4876 1.0427 0.6296
H 3.2677 0.2478 -1.3815
H -1.2393 1.8192 0.4371
H -2.0744 -2.0733 3.4992
H -1.2582 -1.9627 -1.4293

C=C[C@@H](OC/C=C/CC#N)C(C)=O, C10H13NO2:

Frequencies (harmonic, cm-1): 25, 31, 38, 62, 72, 113, 119, 166, 182, 208, 216, 247, 298, 331, 358, 372, 422, 507, 534, 570, 604, 672, 719, 732, 837, 862, 939, 949, 960, 964, 1000, 1003, 1016, 1023, 1046, 1057, 1088, 1154, 1164, 1242, 1265, 1281, 1293, 1310, 1323, 1334, 1350, 1367, 1396, 1412, 1461, 1470, 1475, 1478, 1496, 1686, 1732, 1779, 2302, 3019, 3052, 3052, 3057, 3080, 3088, 3126, 3147, 3153, 3161, 3169, 3176, 3243
Zero-point energy: 554 kJ/mol
Entropy at 298.15 K (vibrations below 60 cm^-1 counted as 60): 514.1 J/(mol K)
Rotational constants (GHz): 1.292, 0.375, 0.345

26
C=C[C@@H](OC/C=C/CC#N)C(C)=O C10H13NO2
H -1.1418 -0.6822 -2.9719
C 0.7111 -1.0390 -1.9903
O 1.3238 -2.0665 -1.8118
H 3.6392 2.0036 -0.9381
H 1.5367 1.7127 -2.1570
C -1.6534 -0.6936 3.9886
H 0.1203 2.0516 0.4671
H 0.2052 0.1925 -3.6639
H 3.1527 0.6555 0.2298
C 1.7723 1.0962 -1.2965
H 0.0674 -1.5657 -3.9473
N -1.6835 -0.0382 4.9399
C 0.7506 0.0602 -0.9302
O -0.5564 0.6190 -0.8622
C -1.2872 -0.6851 1.5388
C -0.0878 -0.7645 -3.2322
H 1.0268 -0.4166 0.0132
C -1.6083 -1.4941 2.7665
C 2.9137 1.2641 -0.6320
H -1.5908 2.0778 0.0617
H -1.1049 1.1932 2.4489
H -0.8685 -2.2846 2.9021
C -0.7537 1.4169 0.2892
C -1.0615 0.6249 1.5253
H -1.2488 -1.2480 0.6146
H -2.5730 -1.9901 2.6477